Geometry (calculated, gas phase, Å, at the energy minimum)

C=CC[C@@H]1CC[C@H]1N, C7H13N:

21
C=CC[C@@H]1CC[C@H]1N
H 2.7441 0.7084 0.6413
H -3.6855 -0.4276 0.9665
H -2.3153 1.3712 0.0932
H -0.3674 -0.1571 2.3015
C 0.3593 0.5058 -0.4784
C 1.6867 0.1886 -1.2007
H 1.5826 -0.6954 -1.8303
H 2.1565 0.9824 -1.7757
H -1.0944 0.7451 -2.0400
C -2.8743 -0.6311 0.2825
H 0.8495 0.9235 2.2632
C -2.1158 0.3480 -0.2101
C 2.2944 -0.1689 0.1742
C -0.9590 0.1422 -1.1375
N 0.6147 -0.0448 2.0844
C 0.8641 -0.3694 0.6994
H 0.3539 1.5526 -0.1580
H -2.7040 -1.6634 0.0050
H 2.9870 -1.0040 0.2423
H -0.9247 -0.9046 -1.4507
H 0.5475 -1.4014 0.5278

Rotational constants (GHz): 3.271, 1.423, 1.093

N#CC[C@@H](CN)c1ccncc1, C9H11N3:

23
N#CC[C@@H](CN)c1ccncc1
H -0.4950 0.9686 -2.2392
N -2.7785 -0.0205 2.0826
C -0.7212 -0.2419 0.1660
H -2.3459 1.9866 2.1283
C -2.0776 1.0400 1.6769
C -1.0555 0.9851 0.7354
C 0.4831 0.7654 -1.8049
C 1.7435 -0.5976 -0.0916
H -0.5314 1.8904 0.4655
H 3.0620 0.5933 0.9194
H 1.5681 0.6007 1.5601
N 2.0792 0.5892 0.6878
H 0.2165 -1.3224 -1.3891
C 1.4246 0.4789 -2.8859
N 2.1767 0.2170 -3.7243
H 1.6831 -1.5124 0.5061
H -3.0329 -2.0479 1.8604
H 2.5233 -0.7456 -0.8391
C -2.4562 -1.1933 1.5311
C 0.4060 -0.4094 -0.8210
C -1.4519 -1.3513 0.5853
H 0.8259 1.6590 -1.2859
H -1.2459 -2.3317 0.1761

Rotational constants (GHz): 2.009, 0.520, 0.499

NC[C@@H]1C(=O)NC(=O)[C@H]1CC(=O)O, C7H10N2O4:

23
NC[C@@H]1C(=O)NC(=O)[C@H]1CC(=O)O
H 2.0967 0.2586 1.3238
N -1.1262 -1.6792 -0.8497
C -0.9059 -0.4682 -1.4805
H 1.0790 0.1294 -1.1824
H -0.1381 2.2032 -1.5871
C 1.6076 -0.7094 1.2063
O -1.7717 3.3764 0.0339
N 2.3829 -1.5073 0.2597
O -0.4630 -2.8073 1.0406
H -1.7213 -2.3953 -1.2328
O -1.4204 -0.1105 -2.5090
C 0.2037 -0.4846 0.6644
C -0.4801 -1.8090 0.3626
H 3.3687 -1.4514 0.4707
C 0.1305 0.2796 -0.6599
H 0.5806 2.2903 0.0052
H -0.4114 0.0035 1.4227
C -0.1672 1.7641 -0.5898
H -2.6609 3.4774 0.3967
H 2.1226 -2.4819 0.3457
H 1.5295 -1.1631 2.1972
C -1.5243 2.0557 -0.0111
O -2.3114 1.2291 0.3728

Rotational constants (GHz): 1.237, 0.588, 0.521

Cc1cc(S)cnc1CC[C@@H]1CCC[C@@H]2CSCO[C@H]2O1, C16H23NO2S2:

44
Cc1cc(S)cnc1CC[C@@H]1CCC[C@@H]2CSCO[C@H]2O1
C 0.0111 3.0088 0.5367
S -1.2598 -4.9695 -0.5524
H 0.7501 3.2662 -2.8597
H -2.4841 -4.6070 -0.9479
H 0.1964 3.7425 1.3236
H 1.1584 -3.8867 0.5199
C -0.7250 1.1610 2.0884
H 0.8334 4.4612 -0.8067
C 0.3477 1.6358 1.1201
C 0.3367 -3.2647 0.8549
C -0.2762 0.5900 -0.9549
C 0.5918 -2.1495 1.6406
C -1.9827 -2.7299 0.9235
H -1.4085 0.9291 -3.3765
H 1.3301 -1.2107 -1.7223
H 2.1356 -1.7240 3.0864
S 0.0692 -0.9284 -3.7804
C 0.2366 2.8066 -2.0126
N -1.7568 -1.6601 1.6801
H 2.2696 -0.8233 1.5749
H -3.0154 -2.9285 0.6623
C -0.3610 -0.1123 2.8555
C -0.5019 -1.3617 2.0264
H 1.2951 1.7193 1.6593
H -0.8157 3.1019 -2.0901
H 0.6477 -0.0209 3.2582
C 2.0025 -1.7884 2.0067
H 0.0246 1.3899 -4.3019
H 1.3964 1.0170 -2.1905
C 0.8121 3.3743 -0.7136
H 0.1056 -2.4769 -1.9717
H -0.9022 1.9709 2.8009
H -1.6652 0.9971 1.5562
H -1.2245 1.0567 -0.6775
H 2.6977 -2.5351 1.6270
C 0.3384 1.2915 -2.1643
C -0.3262 0.8135 -3.4472
O 0.6412 0.6634 0.1131
H 1.8485 3.0482 -0.5948
H -1.0423 -0.2104 3.7016
C -0.9668 -3.5650 0.4733
C 0.3055 -1.4110 -2.0372
O -0.6091 -0.7512 -1.2017
H -1.0586 3.0701 0.3143

Rotational constants (GHz): 0.354, 0.237, 0.163

Cc1cc(S)cnc1CC[C@@H]1CCC[C@H]2CSCO[C@H]2O1, C16H23NO2S2:

44
Cc1cc(S)cnc1CC[C@@H]1CCC[C@H]2CSCO[C@H]2O1
H 0.1536 0.5266 -3.2505
C -0.5564 2.7047 -0.9429
H -0.6311 1.5573 3.0074
H -0.1122 0.4344 0.9923
C 1.9141 -3.0281 -0.4692
H -1.1480 -3.7886 -1.2762
H -1.8594 -1.7239 -0.0849
C 0.0773 3.0562 0.4050
C 0.5503 -2.7889 -0.4069
C -1.7310 -0.6935 1.7868
H 0.8939 2.3714 0.6393
H -1.8585 3.5774 1.1474
C -0.9507 3.1149 1.5394
H 0.6991 4.0919 -2.0330
H 2.3502 -3.4553 -1.3638
C -1.0562 1.2626 -1.0779
C 0.0397 -2.1970 0.7643
S 4.4824 -2.9442 0.5985
H -2.8123 -0.5815 1.8914
H 2.7179 -1.8991 2.6044
H 0.5320 4.0439 0.2954
C 2.7266 -2.7153 0.6192
C -0.3370 -3.1228 -1.5703
H -1.3079 -0.8472 2.7787
C 0.7830 0.4913 -2.3539
C -1.4320 -1.8965 0.9015
H 4.4648 -4.2269 0.2192
H -0.7881 -2.2178 -1.9794
O -0.0079 0.3101 -1.2105
H -1.9282 -2.7829 1.3085
C -1.1656 0.5917 1.2148
O -1.8588 0.8461 -0.0249
H -2.3153 1.7925 2.5726
H 1.4620 -0.3557 -2.4135
H -0.5847 3.7799 2.3225
H -1.6878 1.2010 -1.9739
C 0.3308 3.0722 -2.1348
C -1.3008 1.7619 2.1686
H -0.2373 3.0127 -3.0663
H -1.4620 3.3151 -1.0358
C 2.1250 -2.1501 1.7339
N 0.8177 -1.8856 1.8016
H 0.2342 -3.6105 -2.3583
S 1.7750 1.9957 -2.2861

Rotational constants (GHz): 0.358, 0.196, 0.166

CC(C)c1cc([C@@H](O)[C@@H]2CCSC2)cc(C(C)(C)Br)c1C(F)F, C18H25BrF2OS:

48
CC(C)c1cc([C@@H](O)[C@@H]2CCSC2)cc(C(C)(C)Br)c1C(F)F
C -0.8031 1.5736 -0.2402
H 3.0542 0.3464 0.5833
H -3.7566 -1.2074 0.1716
H 0.1811 4.8988 -0.4884
H 0.7483 3.5818 -1.5195
C 4.3213 -1.3389 0.1898
C -2.8065 -1.7218 0.0899
H 4.8821 -0.8295 -0.5918
C -2.5868 -2.5035 1.3850
C -1.9601 3.5716 -1.2972
O 2.6883 -0.2078 -1.8993
C 5.0220 -1.2517 1.5370
H -0.2627 -2.2610 -0.4533
H -2.0508 4.6552 -1.2532
C -0.9395 3.0925 -0.2702
C 2.3583 -1.3951 1.6296
H -2.9460 3.1349 -1.1808
H 2.1127 -0.2489 -2.6667
C -0.4190 -1.1913 -0.3883
H -1.6545 -3.0693 1.3480
C 0.6549 -0.3430 -0.5798
H 5.8327 -1.9693 1.6352
C -1.8821 0.6845 -0.0110
H -3.0612 -2.1082 -2.0334
H 1.1248 3.5883 0.2166
H 4.2052 -2.3868 -0.0992
H -3.7590 -3.3367 -0.9744
C 0.3693 3.8285 -0.5268
H -2.0193 -3.2805 -1.2222
H 1.9603 -1.9565 -1.0548
H -3.2856 2.2649 0.5448
H -2.5453 -1.8322 2.2412
C -1.6967 -0.7029 -0.1063
C -3.2456 1.2002 0.3680
H -1.5909 3.2918 -2.2860
C 2.9407 -0.7246 0.3884
H -3.4020 -3.2100 1.5407
H 1.2971 1.6729 -0.6988
Br -1.4892 3.7321 1.5406
H 5.4144 -0.2510 1.7099
F -3.6850 0.6031 1.5124
H 1.9329 -2.3680 1.3776
S 3.7460 -1.6230 2.7881
C -2.9117 -2.6645 -1.1087
F -4.1636 0.9082 -0.6059
C 0.4494 1.0325 -0.5163
H 1.5864 -0.7924 2.1025
C 2.0404 -0.8857 -0.8278

Rotational constants (GHz): 0.239, 0.127, 0.104